**Computed enthalpies of isomers of C4H6FNO (gas phase, 298.15 K, machine-learned potential, ±0.7 kJ/mol)**

| isomer | relative enthalpy (kJ/mol) |
| --- | --- |
| N[C@H](C=O)/C=C/F | 2.0 |
| N[C@H](C=O)/C=C\F | 0.0 |